**Computed acidities (gas phase, 298.15 K, machine-learned potential, ±1.8 kJ/mol)**

C#CCCC(O)(O)CC:

{"ion_formed": "C#CCCC([O-])(O)CC", "atom": "O", "deprotonation_enthalpy_kj_per_mol": 1495}
{"ion_formed": "[C-]#CCCC(O)(O)CC", "atom": "C", "deprotonation_enthalpy_kj_per_mol": 1530}

COCS:

{"ion_formed": "COC[S-]", "atom": "S", "deprotonation_enthalpy_kj_per_mol": 1466}

C=CC1OCCCC1N:

{"ion_formed": "C=CC1OCCCC1[NH-]", "atom": "N", "deprotonation_enthalpy_kj_per_mol": 1626}

O=CC(F)C=CS:

{"ion_formed": "O=CC(F)C=C[S-]", "atom": "S", "deprotonation_enthalpy_kj_per_mol": 1379}
{"ion_formed": "O=C[C-](F)C=CS", "atom": "C", "deprotonation_enthalpy_kj_per_mol": 1428}

Cc1cocc1O:

{"ion_formed": "Cc1cocc1[O-]", "atom": "O", "deprotonation_enthalpy_kj_per_mol": 1478}

O=C(O)CC1=CC1F:

{"ion_formed": "O=C([O-])CC1=CC1F", "atom": "O", "deprotonation_enthalpy_kj_per_mol": 1407}
{"ion_formed": "O=C(O)[CH-]C1=CC1F", "atom": "C", "deprotonation_enthalpy_kj_per_mol": 1429}

N#CCC(O)CO:

{"ion_formed": "N#CCC([O-])CO", "atom": "O", "deprotonation_enthalpy_kj_per_mol": 1463}
{"ion_formed": "N#CCC(O)C[O-]", "atom": "O", "deprotonation_enthalpy_kj_per_mol": 1476}
{"ion_formed": "N#C[CH-]C(O)CO", "atom": "C", "deprotonation_enthalpy_kj_per_mol": 1500}

CSC(C)CC#N:

{"ion_formed": "CSC(C)[CH-]C#N", "atom": "C", "deprotonation_enthalpy_kj_per_mol": 1521}